**Reaction enthalpies from bond strengths (computed, gas phase, 298.15 K, bond dissociation enthalpies in kJ/mol, machine-learned potential, ±2 kJ/mol)**

CC(=O)NCC#COC(C)=O + N -> CC(=O)NN + CC#COC(C)=O; broken N-C in CC(=O)NCC#COC(C)=O 348, N-H in N 449; formed N-N in CC(=O)NN 321, C-H in CC#COC(C)=O 382; ΔH 797 - 703 = 94 kJ/mol